A distorted molecule, calculated positions (Å), displacements from the relaxed shape (Å), forces (eV/Å, ±0.009) and work on the way back, half of force times distance (eV). Atoms in the order of the SMILES, hydrogens last

**C=Cc1cccnc1C#N**

atom	x (Å)	y (Å)	z (Å)	dx (Å)	dy (Å)	dz (Å)	Fx (eV/Å)	Fy (eV/Å)	Fz (eV/Å)	work (eV)
C1	1.526	0.173	-2.158	-0.002	0.018	0.046	0.991	1.342	-2.000	0.035
C2	0.883	-0.615	-1.340	-0.006	0.007	-0.015	-0.839	-0.973	1.570	0.013
C3	0.069	-0.116	-0.204	-0.021	0.015	-0.007	0.532	-1.540	0.034	0.017
C4	-0.334	1.199	-0.121	0.009	0.006	-0.033	-1.056	-0.205	2.234	0.042
C5	-1.069	1.609	1.010	0.014	0.024	-0.001	0.536	-0.222	-1.031	-0.002
C6	-1.374	0.680	1.969	0.014	0.041	-0.021	-1.001	-0.555	1.429	0.033
N7	-1.031	-0.607	1.908	-0.026	0.024	-0.009	0.664	-0.716	-0.404	0.015
C8	-0.298	-1.007	0.853	-0.008	-0.017	0.009	-0.285	1.154	-0.315	0.010
C9	0.120	-2.399	0.792	0.019	-0.019	-0.005	-2.208	6.644	0.608	0.086
N10	0.449	-3.455	0.721	0.018	0.032	0.002	1.953	-6.192	-0.444	0.082
H11	1.529	1.279	-2.134	0.016	0.045	0.009	-0.087	-0.853	0.164	0.019
H12	2.043	-0.281	-3.005	-0.054	0.003	0.004	0.068	0.269	0.321	0.001
H13	1.005	-1.701	-1.445	0.038	-0.003	-0.025	-0.260	0.502	0.059	0.006
H14	-0.090	1.905	-0.845	0.022	0.002	0.024	0.343	0.879	-1.212	0.010
H15	-1.431	2.608	1.129	-0.001	0.006	0.014	0.014	0.453	-0.087	-0.001
H16	-1.988	0.924	2.870	-0.022	0.012	0.008	0.635	0.012	-0.927	0.011

Sum of the work: 0.378 eV. Energy above the relaxed shape: 0.366 eV